**Geometry (calculated, gas phase, Å, at the energy minimum)**

26
C9H6N8O3
N 1.8225 1.0075 -4.4569
C 1.8915 2.9966 -3.1047
H -0.8189 -3.0010 0.5662
C 0.1920 -1.2119 -1.3206
N -1.5578 -1.5714 3.3919
N 0.9948 -1.0448 -3.6063
H 2.3257 3.4536 -4.0054
N -1.8742 0.2386 5.3011
C 0.7797 -0.4005 -2.4623
O -1.0967 1.8865 3.9403
C -0.9239 -2.2085 1.2868
N -0.0346 -0.4508 -0.2062
C -1.1996 -0.3334 3.0724
N -0.6969 0.0711 1.9063
H -2.0993 -0.7368 5.3749
H 1.7081 -0.7616 -5.5187
N -1.4121 -2.5270 2.4730
C -1.3811 0.7271 4.1438
N 1.0348 0.8828 -2.2299
H 0.2041 0.5326 -0.2580
C -0.5584 -0.8774 1.0000
H -2.0395 0.8753 6.0571
O -0.0321 -2.3929 -1.4290
C 1.5151 -0.2875 -4.5661
O 1.6980 3.5979 -2.0835
C 1.5588 1.5355 -3.2663
SMILES: NC(=O)c1nncc(NC(=O)c2ncnc(C=O)n2)n1

16
C5H4N6O
N 0.3182 2.8474 -0.6901
N -0.2676 -2.7580 1.0741
N -0.4157 -0.8920 -2.1275
H 0.1560 2.6142 -1.6545
C -0.0108 -0.5916 0.5587
C -0.4694 -1.9549 -1.3403
C -0.2694 -1.8482 0.0413
N 0.1368 -0.7957 1.8795
C 0.3089 1.8680 0.2240
H -0.6750 -2.8969 -1.8279
O 0.5008 2.0094 1.4238
H 0.5053 3.7888 -0.4010
N -0.0229 -2.1084 2.1650
H 0.3358 -0.1128 2.5920
C 0.0342 0.5017 -0.3127
N -0.1651 0.3292 -1.6041
SMILES: NC(=O)c1nncc2nn[nH]c12